Relaxed molecules: calculated positions (Å); atoms in the order of the SMILES, hydrogens last

atom	x (Å)	y (Å)	z (Å)
C1	-1.034	-3.171	1.652
C2	-0.101	-2.447	1.407
C3	1.022	-1.562	1.094
C4	0.622	-0.099	0.872
C5	-0.396	0.092	-0.246
O6	-1.716	-0.232	0.186
C7	-0.488	1.535	-0.715
O8	-1.560	1.672	-1.646
Si9	1.031	2.175	-1.638
H10	-1.846	-3.817	1.880
H11	1.747	-1.623	1.906
H12	1.519	-1.939	0.198
H13	1.532	0.455	0.638
H14	0.205	0.323	1.787
H15	-0.132	-0.542	-1.103
H16	-1.724	-1.148	0.483
H17	-0.679	2.155	0.172
H18	-2.285	1.149	-1.289
H19	0.709	3.479	-2.237
H20	1.404	1.207	-2.689
H21	2.176	2.336	-0.716

SMILES: C#CCC[C@@H](O)[C@H](O)[SiH3]

---

atom	x (Å)	y (Å)	z (Å)
C1	-0.326	-1.361	-0.588
C2	0.178	-0.086	0.062
N3	-0.079	-0.137	1.479
O4	1.558	-0.006	-0.276
C5	-0.570	1.101	-0.532
Cl6	0.057	2.647	0.121
H7	-1.390	-1.483	-0.405
H8	0.204	-2.210	-0.161
H9	-0.130	-1.340	-1.658
H10	0.458	-0.889	1.891
H11	0.206	0.726	1.925
H12	1.882	0.848	0.030
H13	-1.624	1.056	-0.283
H14	-0.422	1.137	-1.606

SMILES: C[C@@](N)(O)CCl

---

atom	x (Å)	y (Å)	z (Å)
C1	0.067	2.709	2.817
S2	-0.423	2.414	1.109
C3	0.392	0.828	0.795
C4	1.900	1.022	0.788
O5	2.622	1.199	1.738
N6	2.308	0.978	-0.531
C7	1.304	0.661	-1.431
O8	1.439	0.597	-2.626
C9	0.052	0.357	-0.625
C10	-0.251	-1.131	-0.684
C11	-1.567	-1.626	-0.041
C12	-1.697	-2.628	-1.210
C13	-0.725	-1.742	-2.020
H14	-0.407	3.643	3.109
H15	-0.292	1.908	3.459
H16	1.146	2.799	2.902
H17	0.106	0.113	1.566
H18	3.257	1.163	-0.814
H19	-0.786	0.909	-1.053
H20	0.596	-1.698	-0.289
H21	-1.527	-2.017	0.974
H22	-2.332	-0.851	-0.094
H23	-2.690	-2.796	-1.618
H24	-1.248	-3.587	-0.960
H25	-1.260	-0.999	-2.610
H26	0.017	-2.223	-2.651

SMILES: CS[C@@H]1C(=O)NC(=O)[C@H]1C1CCC1

---

atom	x (Å)	y (Å)	z (Å)
C1	-3.621	3.197	1.711
C2	-3.102	1.792	1.802
O3	-3.752	0.857	2.210
N4	-1.739	1.677	1.425
C5	-1.438	0.622	0.766
C6	-0.077	0.344	0.353
C7	0.217	-0.760	-0.349
C8	1.570	-1.188	-0.841
C9	1.885	-2.563	-0.243
C10	2.665	-0.201	-0.456
C11	1.501	-1.312	-2.367
H12	-3.391	3.617	0.733
H13	-3.107	3.807	2.452
H14	-4.690	3.210	1.895
H15	-2.207	-0.105	0.493
H16	0.675	1.065	0.641
H17	-0.598	-1.435	-0.599
H18	1.945	-2.511	0.844
H19	2.840	-2.925	-0.624
H20	1.116	-3.290	-0.508
H21	2.743	-0.098	0.627
H22	2.477	0.785	-0.881
H23	3.626	-0.552	-0.831
H24	0.726	-2.017	-2.666
H25	1.282	-0.348	-2.826
H26	2.455	-1.670	-2.757

SMILES: CC(=O)/N=C/C=C/C(C)(C)C

---

atom	x (Å)	y (Å)	z (Å)
C1	-1.944	-1.502	1.166
C2	-1.519	-0.242	1.238
C3	-1.155	0.598	0.050
C4	-2.056	1.815	-0.042
F5	-1.874	2.630	1.072
C6	0.315	1.024	0.086
C7	1.291	-0.151	-0.012
C8	1.176	-0.859	-1.329
C9	0.831	-2.138	-1.469
C10	2.712	0.324	0.220
F11	3.070	1.258	-0.748
H12	-2.202	-2.061	2.054
H13	-2.052	-2.003	0.212
H14	-1.419	0.236	2.206
H15	-1.336	0.013	-0.858
H16	-1.816	2.413	-0.921
H17	-3.106	1.529	-0.065
H18	0.502	1.572	1.012
H19	0.511	1.718	-0.734
H20	1.070	-0.865	0.787
H21	1.399	-0.264	-2.209
H22	0.772	-2.602	-2.443
H23	0.601	-2.754	-0.609
H24	2.807	0.811	1.191
H25	3.420	-0.501	0.151

SMILES: C=C[C@@H](CF)C[C@@H](C=C)CF

---

atom	x (Å)	y (Å)	z (Å)
C1	-0.826	-0.634	-2.150
O2	0.282	-0.730	-1.244
C3	0.073	-0.737	0.078
C4	-1.280	-0.446	0.646
S5	-1.727	1.327	0.776
C6	-0.194	1.921	1.482
O7	-1.815	1.887	-0.594
N8	1.029	-0.946	0.900
C9	2.318	-1.214	0.343
Br10	3.226	0.451	-0.188
H11	-0.378	-0.592	-3.136
H12	-1.400	0.268	-1.960
H13	-1.450	-1.526	-2.076
H14	-1.305	-0.827	1.665
H15	-2.094	-0.884	0.072
H16	0.019	1.377	2.401
H17	0.615	1.787	0.766
H18	-0.354	2.977	1.688
H19	2.966	-1.641	1.095
H20	2.297	-1.816	-0.561

SMILES: CO/C(C[S@@](C)=O)=N\CBr

---

atom	x (Å)	y (Å)	z (Å)
C1	2.864	1.525	0.748
C2	1.790	0.587	0.278
O3	1.852	0.008	-0.786
C4	0.610	0.379	1.205
C5	-0.356	-0.667	0.682
C6	0.330	-2.008	0.462
O7	1.148	-2.523	1.177
N8	-0.188	-2.556	-0.696
C9	-1.039	-1.723	-1.393
O10	-1.643	-1.994	-2.393
C11	-1.047	-0.384	-0.650
O12	-2.402	0.034	-0.486
C13	-2.645	1.317	-0.790
F14	-1.896	2.157	-0.053
F15	-2.387	1.605	-2.064
F16	-3.912	1.568	-0.542
H17	2.432	2.479	1.047
H18	3.596	1.672	-0.039
H19	3.351	1.100	1.627
H20	0.106	1.335	1.354
H21	0.994	0.070	2.180
H22	-1.138	-0.843	1.425
H23	0.079	-3.467	-1.033
H24	-0.495	0.328	-1.259

SMILES: CC(=O)C[C@@H]1C(=O)NC(=O)[C@H]1OC(F)(F)F

---

atom	x (Å)	y (Å)	z (Å)
O1	0.092	1.951	-1.845
N2	0.653	2.094	-0.785
C3	0.524	0.929	0.128
C4	-0.300	-0.226	-0.391
C5	-0.321	-1.370	0.591
F6	-0.879	-0.949	1.793
H7	1.557	0.643	0.346
H8	0.123	1.344	1.054
H9	0.110	-0.586	-1.336
H10	-1.319	0.100	-0.593
H11	0.684	-1.730	0.812
H12	-0.924	-2.198	0.224

SMILES: O=NCCCF